Computed conformers of FC(F)(F)c1ccc(CSSCC2CCC2)cc1 (isolated molecules, atoms numbered as in the SMILES, hydrogens last, ±0.1 kcal/mol):

conformer	shape	energy above the lowest (kcal/mol)
1	F1-C2-C5-C6 153°; C7-C8-C9-S10 -74°; C8-C9-S10-S11 -59°; C9-S10-S11-C12 90°; S10-S11-C12-C13 62°	0.00
2	F1-C2-C5-C6 -134°; C7-C8-C9-S10 -100°; C8-C9-S10-S11 60°; C9-S10-S11-C12 -93°; S10-S11-C12-C13 -179°	0.24
3	F1-C2-C5-C6 -61°; C7-C8-C9-S10 73°; C8-C9-S10-S11 62°; C9-S10-S11-C12 -90°; S10-S11-C12-C13 -69°	0.38
4	F1-C2-C5-C6 86°; C7-C8-C9-S10 -78°; C8-C9-S10-S11 -58°; C9-S10-S11-C12 90°; S10-S11-C12-C13 -167°	0.45
5	F1-C2-C5-C6 159°; C7-C8-C9-S10 -73°; C8-C9-S10-S11 -60°; C9-S10-S11-C12 90°; S10-S11-C12-C13 64°	0.66